**Tautomeric equilibria, computed (gas phase, 298.15 K, from a machine-learned potential, ±3 kJ/mol)**

| tautomer A | tautomer B | ΔH (A to B) (kJ/mol) | ΔG (A to B) (kJ/mol) |
| --- | --- | --- | --- |
| OC(O)=COC(S)=Cc1ccc(C(F)(F)F)cc1 | O=C(O)COC(=S)Cc1ccc(C(F)(F)F)cc1 | -149 | -143 |
| O=C(O)COC(S)=Cc1ccc(C(F)(F)F)cc1 | O=C(O)COC(=S)Cc1ccc(C(F)(F)F)cc1 | -53 | -51 |
| OC(O)=COC(=S)Cc1ccc(C(F)(F)F)cc1 | O=C(O)COC(=S)Cc1ccc(C(F)(F)F)cc1 | -104 | -101 |